# Calculated reaction thermochemistry (isolated molecules, 298.15 K, machine-learned potential, ±0.03 eV)

reaction	type	reaction enthalpy (eV)
O=Cc1nc(Cl)co1 + OO -> O=C(O)c1nc(Cl)co1 + O	oxidation of the C(=O)-H group with hydrogen peroxide	-3.687
O=Cc1nc(Cl)co1 + ClCl -> O=Cc1nc(Cl)c(Cl)o1 + Cl	chlorination of the aromatic ring	-1.067
O=Cc1nc(O)co1 + [H][H] -> OCc1nc(O)co1	hydrogenation of the C=O bond	-0.835
O=Cc1nc(O)co1 + C -> C=O + Cc1nc(O)co1	exchange of groups with methane	0.235
O=Cc1ncco1 + C -> C=O + Cc1ncco1	exchange of groups with methane	0.237
O=Cc1ncco1 + CN -> CN=Cc1ncco1 + O	imine formation with methylamine	-0.319
O=[N+]([O-])c1coc(O)n1 + O[N+](=O)[O-] -> O=[N+]([O-])c1nc(O)oc1[N+](=O)[O-] + O	nitration of the aromatic ring with nitric acid	-0.577
O=[N+]([O-])c1coc(O)n1 + ClCl -> O=[N+]([O-])c1nc(O)oc1Cl + Cl	chlorination of the aromatic ring	-0.978
O=[N+]([O-])c1cocn1 + ClCl -> O=[N+]([O-])c1coc(Cl)n1 + Cl	chlorination of the aromatic ring	-1.065
O=[N+]([O-])c1cocn1 + O[N+](=O)[O-] -> O=[N+]([O-])c1ncoc1[N+](=O)[O-] + O	nitration of the aromatic ring with nitric acid	-0.553
O=[N+]([O-])c1nc(O)co1 + 3 [H][H] -> Nc1nc(O)co1 + 2 O	reduction of the nitro group with hydrogen	-5.451
O=[N+]([O-])c1nc(O)co1 + O[N+](=O)[O-] -> O=[N+]([O-])c1nc(O)c([N+](=O)[O-])o1 + O	nitration of the aromatic ring with nitric acid	-0.958